Reaction energies, calculated (isolated molecules, 298.15 K, ±0.8 kcal/mol)

reaction	type	reaction enthalpy (kcal/mol)
CS(=O)(=O)C1CCN(Br)CC1 + ClCl ⇌ O=S(=O)(CCl)C1CCN(Br)CC1 + Cl	chlorination of a saturated carbon	-23.3
CS(=O)(=O)C1CCN(Br)CC1 + ClCl ⇌ CS(=O)(=O)C1(Cl)CCN(Br)CC1 + Cl	chlorination of a saturated carbon	-28.4
CS(=O)(=O)C1CCN(CN)CC1 + ClCl ⇌ NCN1CCC(S(=O)(=O)CCl)CC1 + Cl	chlorination of a saturated carbon	-23.4
CS(=O)(=O)C1CCN(CN)CC1 + ClCl ⇌ CS(=O)(=O)C1(Cl)CCN(CN)CC1 + Cl	chlorination of a saturated carbon	-28.6
CS(=O)(=O)C1CCN(CO)CC1 + ClCl ⇌ CS(=O)(=O)C1CCN(CO)C(Cl)C1 + Cl	chlorination of a saturated carbon	-37.0
CS(=O)(=O)C1CCN(CO)CC1 ⇌ CS(=O)(=O)C1CCN(C=O)CC1 + [H][H]	loss of hydrogen from the alcohol	2.2
CS(=O)(=O)C1CCN(CO)CC1 + ClCl ⇌ O=S(=O)(CCl)C1CCN(CO)CC1 + Cl	chlorination of a saturated carbon	-23.0
CS(=O)(=O)C1CCN(Cc2ccccc2)CC1 + ClCl ⇌ O=S(=O)(CCl)C1CCN(Cc2ccccc2)CC1 + Cl	chlorination of a saturated carbon	-22.0
CS(=O)(=O)C1CCN(Cc2ccccc2)CC1 + O[N+](=O)[O-] ⇌ CS(=O)(=O)C1CCN(Cc2cccc([N+](=O)[O-])c2)CC1 + O	nitration of the aromatic ring with nitric acid	-30.6
CS(=O)(=O)C1CCN(Cc2ccccc2)CC1 + ClCl ⇌ CS(=O)(=O)C1CCN(Cc2ccccc2Cl)CC1 + Cl	chlorination of the aromatic ring	-29.1
CS(=O)(=O)C1CCN(Cc2ccccc2)CC1 + C ⇌ CN1CCC(S(C)(=O)=O)CC1 + Cc1ccccc1	exchange of groups with methane	4.2
CS(=O)(=O)C1CCN(Cc2ccccc2)CC1 + ClCl ⇌ CS(=O)(=O)C1CCN(Cc2ccc(Cl)cc2)CC1 + Cl	chlorination of the aromatic ring	-29.4
CS(=O)(=O)C1CCN(Cc2ccccc2)CC1 + ClCl ⇌ CS(=O)(=O)C1CCN(Cc2ccccc2)C(Cl)C1 + Cl	chlorination of a saturated carbon	-36.5
CS(=O)(=O)C1CCN(Cc2ccccc2)CC1 + O[N+](=O)[O-] ⇌ CS(=O)(=O)C1CCN(Cc2ccccc2[N+](=O)[O-])CC1 + O	nitration of the aromatic ring with nitric acid	-28.1
CS(=O)(=O)C1CCN(F)CC1 + ClCl ⇌ O=S(=O)(CCl)C1CCN(F)CC1 + Cl	chlorination of a saturated carbon	-23.3
CS(=O)(=O)C1CCN(F)CC1 + ClCl ⇌ CS(=O)(=O)C1CCN(F)CC1Cl + Cl	chlorination of a saturated carbon	-27.8
CS(=O)(=O)C1CCN(S)CC1 + ClCl ⇌ CS(=O)(=O)C1CCN(S)C(Cl)C1 + Cl	chlorination of a saturated carbon	-32.5
CS(=O)(=O)C1CCN(S)CC1 + ClCl ⇌ O=S(=O)(CCl)C1CCN(S)CC1 + Cl	chlorination of a saturated carbon	-21.7